Relaxed molecules, calculated positions (Å). Atoms in no particular order

27
C10H10F3NO3
H -2.424 2.062 -2.604
H 3.238 -0.528 1.394
H -0.792 -1.210 2.662
C -0.094 -0.827 1.933
H -1.627 -0.173 0.606
F 1.966 -0.569 4.374
N -1.978 -0.752 -1.991
C 0.333 0.251 -0.192
O -1.949 -1.907 -1.608
C 1.781 -1.515 3.441
C -0.153 0.886 -1.472
H 0.713 1.303 -1.992
O -2.979 -0.037 -1.987
H 2.405 0.517 -0.678
H -0.958 0.366 -3.404
C -0.711 -0.132 -2.471
F 2.956 -2.132 3.277
C 1.274 -0.929 2.157
C -1.114 2.050 -1.198
H -1.909 1.738 -0.521
O -1.651 2.592 -2.386
H -0.552 2.843 -0.705
C 1.701 0.140 0.053
H -0.017 -0.950 -2.630
F 0.929 -2.406 3.956
C -0.559 -0.239 0.764
C 2.176 -0.444 1.218

Bonds of each atom but hydrogen, with their lengths:
C4: H3 1.080, C18 1.390, C26 1.389
F6: C10 1.342
N7: O9 1.217, O13 1.230, C16 1.490
C8: C11 1.509, C23 1.394, C26 1.396
O9: N7 1.217
C10: F6 1.342, F17 1.337, C18 1.500, F25 1.336
C11: C8 1.509, H12 1.093, C16 1.532, C19 1.534
O13: N7 1.230
C16: N7 1.490, C11 1.532, H15 1.086, H24 1.084
F17: C10 1.337
C18: C4 1.390, C10 1.500, C27 1.389
C19: C11 1.534, H20 1.090, O21 1.412, H22 1.090
O21: H1 0.962, C19 1.412
C23: C8 1.394, H14 1.083, C27 1.387
F25: C10 1.336
C26: C4 1.389, H5 1.082, C8 1.396
C27: H2 1.080, C18 1.389, C23 1.387

Double bond: N7=O13
Aromatic bonds: C4:C18, C4:C26, C8:C23, C8:C26, C18:C27, C23:C27

C11 [C@@H]: H12, C19, C8 clockwise seen from C16

SMILES: O=[N+]([O-])C[C@@H](CO)c1ccc(C(F)(F)F)cc1

Atoms in the order of the SMILES: O13, N7, O9, C16, C11, C19, O21, C8, C23, C27, C18, C10, F25, F17, F6, C4, C26


12
C6H4F2
C 0.269 0.199 -0.725
F 2.299 -0.783 -1.269
H -1.837 -0.851 3.286
H 0.829 1.560 0.954
H -1.342 1.742 -1.234
C -0.597 1.156 -0.732
C -0.679 0.211 1.650
C -1.295 -0.356 2.520
H 0.678 -1.888 -0.958
C 0.063 0.879 0.602
C 0.954 -0.925 -1.387
F 0.659 -0.942 -2.708

Bonds of each atom but hydrogen, with their lengths:
C1: C6 1.291, C10 1.505, C11 1.473
F2: C11 1.358
C6: C1 1.291, H5 1.073, C10 1.514
C7: C8 1.207, C10 1.447
C8: H3 1.061, C7 1.207
C10: C1 1.505, H4 1.084, C6 1.514, C7 1.447
C11: C1 1.473, F2 1.358, H9 1.090, F12 1.354
F12: C11 1.354

Double bond: C1=C6
Triple bond: C7#C8

SMILES: C#C[C@@H]1C=C1C(F)F

Atoms in the order of the SMILES: C8, C7, C10, C6, C1, C11, F12, F2


17
C4H8O4S
O -0.401 0.147 1.005
C -0.715 0.536 -0.300
H 1.881 2.408 2.159
O 0.033 2.840 1.482
O 1.335 -0.778 -1.271
H 1.662 0.311 0.770
H -0.450 -2.889 -1.750
H 1.048 0.064 2.402
C -0.868 -2.136 -1.086
H -0.313 1.509 -0.585
S -0.073 -0.621 -1.512
C 0.859 0.584 1.462
H -0.644 -2.369 -0.050
H -1.798 0.551 -0.405
H -1.937 -2.035 -1.252
O -0.542 -0.188 -2.795
C 0.924 2.066 1.724

Bonds of each atom but hydrogen, with their lengths:
O1: C2 1.397, C12 1.410
C2: O1 1.397, H10 1.091, S11 1.794, H14 1.088
O4: C17 1.205
O5: S11 1.437
C9: H7 1.087, S11 1.763, H13 1.085, H15 1.087
S11: C2 1.794, O5 1.437, C9 1.763, O16 1.433
C12: O1 1.410, H6 1.095, H8 1.091, C17 1.506
O16: S11 1.433
C17: H3 1.105, O4 1.205, C12 1.506

Double bonds: O4=C17, O5=S11, S11=O16

SMILES: CS(=O)(=O)COCC=O

Atoms in the order of the SMILES: C9, S11, O5, O16, C2, O1, C12, C17, O4